Geometry and vibrations, computed (gas phase, Å, at the energy minimum)

**CCOC1(C(F)F)CCCCCC1, C10H18F2O**

Harmonic vibrations (cm^-1): 41, 49, 93, 111, 133, 175, 210, 232, 253, 269, 298, 322, 328, 356, 370, 420, 467, 503, 551, 591, 652, 722, 800, 812, 824, 862, 868, 893, 935, 968, 988, 1020, 1053, 1065, 1094, 1106, 1115, 1128, 1136, 1152, 1161, 1185, 1212, 1226, 1237, 1265, 1301, 1312, 1321, 1328, 1369, 1381, 1386, 1390, 1398, 1403, 1405, 1410, 1415, 1434, 1488, 1492, 1493, 1494, 1497, 1507, 1509, 1512, 1534, 3016, 3017, 3030, 3032, 3036, 3045, 3048, 3053, 3064, 3069, 3073, 3078, 3084, 3093, 3093, 3109, 3129, 3134
Zero-point energy: 171.9 kcal/mol
Entropy at 298.15 K (vibrations below 60 cm^-1 counted as 60): 477.3 J/(mol K)
Rotational constants (GHz): 0.978, 0.630, 0.484

31
CCOC1(C(F)F)CCCCCC1 C10H18F2O
H -3.2844 2.4661 0.2446
F 0.2366 -1.2059 -2.6990
H 2.2973 -0.7844 -1.2895
H 0.3097 0.2436 1.8345
H -1.0137 -1.6756 0.4739
C 0.6221 -0.7685 1.5638
H 0.8303 1.6697 -0.2437
C -3.3161 1.5277 0.7949
C 2.2891 0.2120 -0.8449
O -1.2925 0.8817 -0.2191
C -0.7885 -0.5841 -2.0552
H 2.4137 -1.8645 1.1631
C -2.6251 0.4371 0.0121
H 0.7880 1.3073 -1.9470
C 2.1446 -0.8582 1.4980
H 2.5544 -0.7482 2.5041
C -0.3188 -0.0408 -0.7080
H 2.9793 0.8135 -1.4386
C -0.0633 -1.1892 0.2626
C 0.9052 0.8517 -0.9611
H 3.8866 -0.0445 0.5674
H 2.7042 1.1616 1.0266
H -2.8253 1.6752 1.7550
F -1.7684 -1.5188 -1.9145
H -3.1394 0.2591 -0.9347
H 0.2753 -1.4215 2.3660
H -4.3575 1.2621 0.9708
C 2.8151 0.1650 0.5890
H -2.6334 -0.4990 0.5733
H -1.1679 0.2111 -2.6974
H 0.5429 -1.9413 -0.2472

**CSc1nnc(OCc2cncnc2F)o1, C8H7FN4O2S**

Harmonic vibrations (cm^-1): 24, 34, 53, 74, 120, 127, 154, 172, 208, 232, 270, 321, 350, 376, 442, 489, 504, 552, 575, 605, 672, 675, 721, 736, 739, 780, 817, 903, 958, 966, 978, 990, 1003, 1010, 1018, 1043, 1087, 1149, 1214, 1220, 1242, 1301, 1324, 1345, 1365, 1392, 1432, 1439, 1467, 1483, 1489, 1504, 1540, 1609, 1656, 1667, 3067, 3092, 3166, 3169, 3172, 3198, 3204
Zero-point energy: 99.6 kcal/mol
Entropy at 298.15 K (vibrations below 60 cm^-1 counted as 60): 502.0 J/(mol K)
Rotational constants (GHz): 1.088, 0.227, 0.210

23
CSc1nnc(OCc2cncnc2F)o1 C8H7FN4O2S
H -0.8198 2.3243 -4.3716
F 0.3432 -0.5331 3.9354
H 1.3601 -1.9657 -0.1672
H -2.1504 1.2301 -3.9300
H -2.5100 2.8378 -4.6109
C 1.7032 0.1676 1.5620
H 2.4159 0.0829 0.7444
C 0.3550 1.2679 0.0370
C -0.7845 1.9898 -1.5669
C -1.8316 2.2660 -3.9840
C 0.9736 -1.1209 1.7629
H 2.2066 0.4794 2.4706
N -0.1036 1.0043 -2.0403
N 0.2336 -3.2627 0.9878
S -1.9192 3.0294 -2.3547
C -0.3489 -3.4041 2.1711
C 0.8901 -2.1128 0.7958
N -0.3422 -2.5267 3.1826
O 0.7906 1.2527 1.2794
H -0.8872 -4.3251 2.3456
N 0.6650 0.5145 -0.9585
O -0.5518 2.2257 -0.2400
C 0.3125 -1.4213 2.9497

**NS(=O)(=O)c1ccc2cncnc2c1Br, C8H6BrN3O2S**

Harmonic vibrations (cm^-1): 54, 69, 109, 145, 170, 189, 214, 234, 287, 322, 340, 378, 408, 462, 477, 510, 541, 554, 562, 566, 595, 658, 681, 697, 815, 835, 845, 883, 906, 947, 995, 995, 1010, 1090, 1102, 1155, 1167, 1209, 1226, 1267, 1322, 1382, 1403, 1420, 1432, 1463, 1501, 1582, 1587, 1623, 1647, 3155, 3191, 3198, 3225, 3527, 3653
Zero-point energy: 88.6 kcal/mol
Entropy at 298.15 K (vibrations below 60 cm^-1 counted as 60): 470.1 J/(mol K)
Rotational constants (GHz): 0.736, 0.348, 0.248

21
NS(=O)(=O)c1ccc2cncnc2c1Br C8H6BrN3O2S
H 3.5926 2.2122 1.6481
H 0.4172 -3.4166 -1.2877
N 2.2413 0.8061 1.0506
C -1.6184 0.1943 -0.3905
N -0.5294 -3.2393 -1.5942
C 0.9837 0.6045 0.5791
H -0.6063 -2.8197 -2.5084
C -0.7610 -0.9081 -0.1546
N 1.8474 3.1699 1.0747
C 0.6357 2.9744 0.6189
O -2.7187 -2.2902 -1.0903
C 0.1138 1.6876 0.3402
H 0.0164 3.8496 0.4534
S -1.4582 -2.5250 -0.4699
C 2.5935 2.0473 1.2690
O -1.3348 -3.2810 0.7258
Br 1.7140 -2.1275 0.6447
C -1.1919 1.4710 -0.1465
H -1.8444 2.3153 -0.3218
H -2.6113 -0.0089 -0.7615
C 0.5189 -0.7158 0.3207

**COC[Si@@](C)(COCF)c1c(O)cccc1C(F)(F)F, C12H16F4O3Si**

Harmonic vibrations (cm^-1): 12, 26, 30, 40, 50, 69, 81, 104, 120, 133, 142, 152, 190, 208, 217, 226, 233, 256, 269, 280, 293, 315, 349, 365, 374, 420, 437, 505, 509, 540, 554, 577, 605, 661, 676, 702, 718, 726, 736, 744, 774, 788, 820, 839, 842, 878, 919, 920, 963, 970, 996, 1018, 1067, 1117, 1144, 1151, 1166, 1183, 1186, 1197, 1200, 1205, 1214, 1243, 1249, 1260, 1294, 1300, 1315, 1330, 1345, 1353, 1401, 1443, 1466, 1468, 1472, 1473, 1486, 1490, 1498, 1512, 1517, 1530, 1614, 1649, 2978, 3013, 3013, 3022, 3038, 3041, 3078, 3080, 3126, 3142, 3146, 3168, 3195, 3211, 3231, 3511
Zero-point energy: 171.4 kcal/mol
Entropy at 298.15 K (vibrations below 60 cm^-1 counted as 60): 641.6 J/(mol K)
Rotational constants (GHz): 0.331, 0.237, 0.215

36
COC[Si@@](C)(COCF)c1c(O)cccc1C(F)(F)F C12H16F4O3Si
F 2.9868 0.0364 1.3134
H -3.7838 -1.2368 2.1167
H -0.5348 -3.1860 -2.2547
C 0.5312 1.5537 2.1480
H 1.6727 2.1550 -0.8645
C 1.5474 -1.6889 0.6042
O -2.2456 -0.1705 1.4447
C -1.8572 0.8597 0.5245
H -4.0549 -0.4118 0.5275
C 0.5768 2.1239 -0.8183
H 1.0398 -4.6357 -0.9766
C -3.5996 -0.3490 1.5186
O -0.9405 -0.7477 -1.9119
H 0.2349 3.1346 -0.5618
C 1.7107 -3.0263 0.2751
F 1.8263 -0.9544 2.8408
H 1.6176 2.4809 -3.2162
F -4.2052 0.7214 2.1580
H 0.0809 2.1850 -4.0660
C 0.6017 -0.8561 -0.0362
H 0.2473 3.5945 -2.9906
H -2.3079 0.6686 -0.4513
H 0.1692 0.9156 2.9514
H 2.4445 -3.6221 0.7932
H -2.2175 1.8300 0.8823
H -0.6158 0.1620 -2.0465
F 3.4853 -1.9580 1.9282
C -0.0840 -1.4434 -1.1172
O 0.0480 1.7466 -2.0885
C 0.5299 2.5512 -3.1475
Si 0.0304 0.8751 0.4918
C 2.4556 -1.1459 1.6734
C 0.0503 -2.7964 -1.4343
H 0.0312 2.5203 2.2431
H 1.5985 1.7044 2.2756
C 0.9299 -3.5901 -0.7285